Geometry (calculated, gas phase, Å, at the energy minimum):

36
C13H16ClF2NOS2
N -0.821 -0.165 0.455
H -1.104 -0.117 -2.300
H -3.614 1.150 -1.658
O -0.901 1.870 -2.576
C -0.810 -0.937 1.694
H -3.578 -0.248 1.074
C 1.597 -0.043 0.710
C -3.979 0.564 -0.825
H -4.990 0.188 -0.877
C 0.215 -0.408 2.706
H -0.886 -1.053 4.474
H 1.984 -1.530 2.189
H 3.940 -1.051 -3.097
C 3.301 -0.513 -3.791
H 0.167 0.325 -3.451
C 0.090 -1.163 4.003
H -0.024 0.633 2.922
C -3.207 0.322 0.232
C 2.082 0.632 -1.625
F 1.032 -0.743 4.888
C 1.628 -0.498 2.134
C 0.735 0.472 -1.410
S 3.005 0.309 -0.206
H 3.843 -0.326 -4.715
C 0.465 0.111 -0.048
Cl -1.777 2.116 1.665
C -1.810 0.837 0.295
F 0.304 -2.497 3.807
C -0.291 0.582 -2.496
H -0.574 -1.975 1.454
H 2.311 0.110 2.725
S 2.868 1.109 -3.112
H -1.810 -0.911 2.125
H -1.585 1.435 -0.580
H 2.404 -1.090 -4.003
H -0.209 2.503 -2.782
SMILES: C=C[C@@H](Cl)N1C[C@@H](C(F)F)Cc2sc(SC)c(CO)c21